# Electron affinities of radicals (calculated, isolated molecules, 298.15 K, machine-learned potential, ±0.5 kcal/mol)

radical: anion; electron affinity (kcal/mol)
[NH]CN1CC1B(O)O: [NH-]CN1CC1B(O)O; 30.2
CS[CH]C(=O)N(C)CO: CS[CH-]C(=O)N(C)CO; 44.1
NCN1CC(O)[CH]C1=O: NCN1CC(O)[CH-]C1=O; 50.2
[S]C1CCCCS1: [S-]C1CCCCS1; 52.4
NCN1CC([O])CC1=O: NCN1CC([O-])CC1=O; 59.0
CSCC(=O)N(C)C[O]: CSCC(=O)N(C)C[O-]; 63.0
[C]#CCP: [C-]#CCP; 68.9
NCN1CC1B([O])O: NCN1CC1B([O-])O; 70.0